Electron affinities of radicals, calculated (gas phase, 298.15 K, from a machine-learned potential, ±1.8 kJ/mol):

{"radical": "[CH2]C(=O)B(O)O", "anion": "[CH2-]C(=O)B(O)O", "electron_affinity_kj_per_mol": 219.9}
{"radical": "CC(=O)B([O])O", "anion": "CC(=O)B([O-])O", "electron_affinity_kj_per_mol": 297.7}